Isomers of C12H12N4O3S2, computed (gas phase, 298.15 K, from a machine-learned potential, ±4 kJ/mol)

isomer	ΔH relative to the lowest isomer listed (kJ/mol)
CC(C)ONc1cnccc1S(=O)(=O)C#Cc1csnn1	416
O=C(Oc1ccc(/C=N/c2nnsn2)o1)[C@@H]1CCCCS1	70
Cc1cc(/C=N/[C@@]2(SC(N)=O)CCS2)c2c(O)noc2n1	11
CS(=O)(=O)[C@@H]1CC[C@@H](C(=O)c2nncs2)c2nccnc21	0